A distorted molecule, computed positions (Å) and forces (eV/Å, ±0.009). Atoms in the order of the SMILES, hydrogens last

# [N-]=[N+]=N/C=C\c1cccs1

Energy above the relaxed shape: 0.37 eV

atom x y z Fx Fy Fz
N1 -1.67 -4.18 1.48 -1.76 -5.47 1.99
N2 -1.36 -3.20 1.14 2.25 6.84 -2.56
N3 -0.84 -2.10 0.78 -0.32 -1.29 0.51
C4 -1.70 -1.23 0.10 -0.12 0.51 -0.04
C5 -1.30 -0.02 -0.34 1.75 -0.66 0.44
C6 0.06 0.54 -0.25 0.03 -1.62 1.12
C7 0.43 1.76 -0.71 -0.28 1.63 -0.89
C8 1.79 2.12 -0.47 -0.28 -3.06 1.10
C9 2.44 1.07 0.19 0.36 1.33 -0.29
S10 1.45 -0.26 0.56 -1.36 0.51 -0.77
H11 -2.72 -1.51 -0.06 -0.30 -0.28 0.03
H12 -1.99 0.59 -0.85 -0.81 0.52 -0.45
H13 -0.29 2.41 -1.24 0.56 -0.46 0.43
H14 2.26 3.00 -0.77 0.64 1.35 -0.43
H15 3.48 1.03 0.52 -0.34 0.15 -0.19

Bond to hydrogen, length, relaxed length, force on H away from its neighbour:
C4–H11 1.07 1.08 0.35
C5–H12 1.05 1.08 1.05
C7–H13 1.11 1.08 -0.84
C8–H14 1.04 1.08 1.55
C9–H15 1.09 1.08 -0.39